# Conformers (computed, isolated molecules, atoms numbered as in the SMILES, hydrogens last, machine-learned potential, ±0.004 eV)

## COc1ccc(-c2ccc(C(N)=O)cc2)cc1

conformer	shape	energy above the lowest (eV)
1	C1-O2-C3-C4 -2°; C5-C6-C7-C8 -143°; C9-C10-C11-N12 -18°; C10-C11-N12-H25 -171°	0.000
2	C1-O2-C3-C4 -180°; C5-C6-C7-C8 -37°; C9-C10-C11-N12 -18°; C10-C11-N12-H25 -22°	0.001
3	C1-O2-C3-C4 -179°; C5-C6-C7-C8 -37°; C9-C10-C11-N12 -163°; C10-C11-N12-H25 22°	0.002

## CC(=O)COCBr

conformer	shape	energy above the lowest (eV)
1	C1-C2-C4-O5 -175°; C2-C4-O5-C6 -72°; C4-O5-C6-Br7 -71°	0.000
2	C1-C2-C4-O5 -18°; C2-C4-O5-C6 -180°; C4-O5-C6-Br7 -72°	0.007
3	C1-C2-C4-O5 -20°; C2-C4-O5-C6 176°; C4-O5-C6-Br7 -73°	0.008
4	C1-C2-C4-O5 -21°; C2-C4-O5-C6 -81°; C4-O5-C6-Br7 -75°	0.061
5	C1-C2-C4-O5 178°; C2-C4-O5-C6 175°; C4-O5-C6-Br7 70°	0.095

## O=C(c1ncsc1C(F)F)[N+](=O)[O-]

conformer	shape	energy above the lowest (eV)
1	O1-C2-C3-N4 179°; S6-C7-C8-F9 -93°; O1-C2-N11-O12 89°	0.000
2	O1-C2-C3-N4 178°; S6-C7-C8-F9 -80°; O1-C2-N11-O12 -88°	0.000
3	O1-C2-C3-N4 -32°; S6-C7-C8-F9 141°; O1-C2-N11-O12 154°	0.107
4	O1-C2-C3-N4 -171°; S6-C7-C8-F9 116°; O1-C2-N11-O12 -100°	0.164

## CO/C(Cc1ccc(F)cc1)=N/CC(C)=O

conformer	shape	energy above the lowest (eV)
1	C1-O2-C3-C4 176°; O2-C3-C4-C5 -98°; C3-C4-C5-C6 -109°; C3-N12-C13-C14 -97°; N12-C13-C14-C15 -11°	0.000
2	C1-O2-C3-C4 -178°; O2-C3-C4-C5 98°; C3-C4-C5-C6 127°; C3-N12-C13-C14 -88°; N12-C13-C14-C15 -67°	0.053
3	C1-O2-C3-C4 177°; O2-C3-C4-C5 -101°; C3-C4-C5-C6 62°; C3-N12-C13-C14 163°; N12-C13-C14-C15 24°	0.057
4	C1-O2-C3-C4 179°; O2-C3-C4-C5 -108°; C3-C4-C5-C6 -129°; C3-N12-C13-C14 164°; N12-C13-C14-C15 29°	0.060
5	C1-O2-C3-C4 179°; O2-C3-C4-C5 -117°; C3-C4-C5-C6 -143°; C3-N12-C13-C14 -101°; N12-C13-C14-C15 169°	0.066

## CO/C(Cc1ccc(F)cc1)=N\CC(C)=O

conformer	shape	energy above the lowest (eV)
1	C1-O2-C3-C4 -9°; O2-C3-C4-C5 -70°; C3-C4-C5-C6 -27°; C3-N12-C13-C14 81°; N12-C13-C14-C15 167°	0.000
2	C1-O2-C3-C4 8°; O2-C3-C4-C5 70°; C3-C4-C5-C6 -153°; C3-N12-C13-C14 -76°; N12-C13-C14-C15 -178°	0.001
3	C1-O2-C3-C4 -29°; O2-C3-C4-C5 -65°; C3-C4-C5-C6 137°; C3-N12-C13-C14 -71°; N12-C13-C14-C15 -167°	0.039
4	C1-O2-C3-C4 -8°; O2-C3-C4-C5 -74°; C3-C4-C5-C6 -43°; C3-N12-C13-C14 177°; N12-C13-C14-C15 23°	0.056
5	C1-O2-C3-C4 -10°; O2-C3-C4-C5 -72°; C3-C4-C5-C6 -41°; C3-N12-C13-C14 179°; N12-C13-C14-C15 27°	0.056

## C[C@H](CCC(F)(F)F)C(=O)O

conformer	shape	energy above the lowest (eV)
1	C1-C2-C3-C4 175°; C2-C3-C4-C5 -175°; C3-C4-C5-F6 -59°; C1-C2-C9-O10 102°; C2-C9-O11-H20 177°	0.000
2	C1-C2-C3-C4 -180°; C2-C3-C4-C5 -63°; C3-C4-C5-F6 70°; C1-C2-C9-O10 104°; C2-C9-O11-H20 178°	0.009
3	C1-C2-C3-C4 -56°; C2-C3-C4-C5 179°; C3-C4-C5-F6 60°; C1-C2-C9-O10 125°; C2-C9-O11-H20 -179°	0.040
4	C1-C2-C3-C4 64°; C2-C3-C4-C5 178°; C3-C4-C5-F6 60°; C1-C2-C9-O10 22°; C2-C9-O11-H20 -177°	0.050